Conformers (calculated, isolated molecules, atoms numbered as in the SMILES, hydrogens last, from a machine-learned potential, ±0.1 kcal/mol):

C=C[C@]1(C#N)CC[C@@H](N(C)c2ncncn2)C[C@]1(NCN)C(N)=O

conformer: shape | ΔE (kcal/mol)
1: C1-C2-C3-C4 14°; C7-C8-N9-C10 66°; C8-N9-C11-N12 6°; C17-C18-N19-C20 164°; C18-N19-C20-N21 61°; C2 on C3 equatorial; C4 on C3 axial; N9 on C8 equatorial; N19 on C18 equatorial; C22 on C18 axial | 0.00
2: C1-C2-C3-C4 122°; C7-C8-N9-C10 43°; C8-N9-C11-N12 -3°; C17-C18-N19-C20 -59°; C18-N19-C20-N21 -122°; C2 on C3 equatorial; C4 on C3 axial; N9 on C8 equatorial; N19 on C18 equatorial; C22 on C18 axial; hydrogen bond N23-H···N21 2.02 Å | 0.24
3: C1-C2-C3-C4 -5°; C7-C8-N9-C10 58°; C8-N9-C11-N12 1°; C17-C18-N19-C20 8°; C18-N19-C20-N21 81°; C2 on C3 equatorial; C4 on C3 axial; N9 on C8 equatorial; N19 on C18 equatorial; C22 on C18 axial | 0.78
4: C1-C2-C3-C4 121°; C7-C8-N9-C10 -115°; C8-N9-C11-N12 3°; C17-C18-N19-C20 -59°; C18-N19-C20-N21 -122°; C2 on C3 equatorial; C4 on C3 axial; N9 on C8 equatorial; N19 on C18 equatorial; C22 on C18 axial; hydrogen bond N23-H···N21 2.03 Å | 0.80
5: C1-C2-C3-C4 -2°; C7-C8-N9-C10 64°; C8-N9-C11-N12 -177°; C17-C18-N19-C20 -44°; C18-N19-C20-N21 81°; C2 on C3 equatorial; C4 on C3 axial; N9 on C8 equatorial; N19 on C18 equatorial; C22 on C18 axial | 1.41

C=C[C@]1(C#N)CC[C@@H](N(C)c2ncncn2)C[C@@]1(NCN)C(N)=O

1: C1-C2-C3-C4 -3°; C7-C8-N9-C10 43°; C8-N9-C11-N12 180°; C17-C18-N19-C20 45°; C18-N19-C20-N21 46°; C2 on C3 equatorial; C4 on C3 axial; N9 on C8 equatorial; N19 on C18 axial; C22 on C18 equatorial | 0.00
2: C1-C2-C3-C4 -1°; C7-C8-N9-C10 49°; C8-N9-C11-N12 -3°; C17-C18-N19-C20 46°; C18-N19-C20-N21 176°; C2 on C3 equatorial; C4 on C3 axial; N9 on C8 equatorial; N19 on C18 axial; C22 on C18 equatorial | 2.87
3: C1-C2-C3-C4 -1°; C7-C8-N9-C10 42°; C8-N9-C11-N12 -180°; C17-C18-N19-C20 54°; C18-N19-C20-N21 -102°; C2 on C3 equatorial; C4 on C3 axial; N9 on C8 equatorial; N19 on C18 axial; C22 on C18 equatorial; hydrogen bond N21-H···N16 2.10 Å | 2.90
4: C1-C2-C3-C4 -23°; C7-C8-N9-C10 38°; C8-N9-C11-N12 180°; C17-C18-N19-C20 173°; C18-N19-C20-N21 -40°; C2 on C3 equatorial; C4 on C3 axial; N9 on C8 equatorial; N19 on C18 axial; C22 on C18 equatorial | 8.76
5: C1-C2-C3-C4 134°; C7-C8-N9-C10 -119°; C8-N9-C11-N12 -6°; C17-C18-N19-C20 65°; C18-N19-C20-N21 -102°; C2 on C3 equatorial; C4 on C3 axial; N9 on C8 equatorial; N19 on C18 axial; C22 on C18 equatorial | 9.66

C=C[C@H]1CCCC[C@H](NC(=O)[C@H]2CC[C@]2(C)C(=O)O)C1

1: C1-C2-C3-C4 -130°; C7-C8-N9-C10 79°; C8-N9-C10-O11 -4°; N9-C10-C12-C13 -178°; C14-C15-C17-O18 -132°; hydrogen bond N9-H···O18 2.27 Å | 0.00
2: C1-C2-C3-C4 118°; C7-C8-N9-C10 153°; C8-N9-C10-O11 -9°; N9-C10-C12-C13 174°; C14-C15-C17-O18 -133°; hydrogen bond N9-H···O18 2.27 Å | 1.68
3: C1-C2-C3-C4 117°; C7-C8-N9-C10 156°; C8-N9-C10-O11 -6°; N9-C10-C12-C13 -179°; C14-C15-C17-O18 -134°; hydrogen bond N9-H···O18 2.24 Å | 2.70
4: C1-C2-C3-C4 105°; C7-C8-N9-C10 158°; C8-N9-C10-O11 -6°; N9-C10-C12-C13 16°; C14-C15-C17-O18 116° | 3.54

C=C[C@H]1CCCC[C@H](NC(=O)[C@H]2CC[C@@]2(C)C(=O)O)C1

1: C1-C2-C3-C4 -125°; C7-C8-N9-C10 157°; C8-N9-C10-O11 -5°; N9-C10-C12-C13 138°; C14-C15-C17-O18 149° | 0.00
2: C1-C2-C3-C4 -121°; C7-C8-N9-C10 164°; C8-N9-C10-O11 -5°; N9-C10-C12-C13 162°; C14-C15-C17-O18 -5° | 0.05
3: C1-C2-C3-C4 -144°; C7-C8-N9-C10 89°; C8-N9-C10-O11 -15°; N9-C10-C12-C13 148°; C14-C15-C17-O18 146° | 0.89
4: C1-C2-C3-C4 -124°; C7-C8-N9-C10 77°; C8-N9-C10-O11 -4°; N9-C10-C12-C13 -170°; C14-C15-C17-O18 166°; hydrogen bond N9-H···O18 2.13 Å | 1.60
5: C1-C2-C3-C4 116°; C7-C8-N9-C10 75°; C8-N9-C10-O11 -3°; N9-C10-C12-C13 117°; C14-C15-C17-O18 -30° | 1.75

C=C[C@H]1CCCC[C@H](NC(=O)[C@@H]2CC[C@]2(C)C(=O)O)C1

1: C1-C2-C3-C4 104°; C7-C8-N9-C10 160°; C8-N9-C10-O11 -8°; N9-C10-C12-C13 53°; C14-C15-C17-O18 10° | 0.00
2: C1-C2-C3-C4 10°; C7-C8-N9-C10 152°; C8-N9-C10-O11 13°; N9-C10-C12-C13 -148°; C14-C15-C17-O18 -148° | 2.84
3: C1-C2-C3-C4 -117°; C7-C8-N9-C10 75°; C8-N9-C10-O11 5°; N9-C10-C12-C13 -135°; C14-C15-C17-O18 -147° | 3.06
4: C1-C2-C3-C4 110°; C7-C8-N9-C10 73°; C8-N9-C10-O11 0°; N9-C10-C12-C13 -140°; C14-C15-C17-O18 92°; hydrogen bond O19-H···O11 1.66 Å | 4.71
5: C1-C2-C3-C4 2°; C7-C8-N9-C10 -71°; C8-N9-C10-O11 1°; N9-C10-C12-C13 -126°; C14-C15-C17-O18 30° | 4.74

C=C[C@H]1CCCC[C@@H](NC(=O)[C@H]2CC[C@]2(C)C(=O)O)C1

1: C1-C2-C3-C4 -8°; C7-C8-N9-C10 -73°; C8-N9-C10-O11 -6°; N9-C10-C12-C13 -179°; C14-C15-C17-O18 -133°; hydrogen bond N9-H···O18 2.24 Å | 0.00
2: C1-C2-C3-C4 2°; C7-C8-N9-C10 -80°; C8-N9-C10-O11 -5°; N9-C10-C12-C13 178°; C14-C15-C17-O18 -131°; hydrogen bond N9-H···O18 2.28 Å | 0.78
3: C1-C2-C3-C4 -112°; C7-C8-N9-C10 -147°; C8-N9-C10-O11 4°; N9-C10-C12-C13 20°; C14-C15-C17-O18 27°; hydrogen bond O19-H···O11 1.81 Å | 1.25
4: C1-C2-C3-C4 115°; C7-C8-N9-C10 -152°; C8-N9-C10-O11 1°; N9-C10-C12-C13 25°; C14-C15-C17-O18 -59° | 3.76
5: C1-C2-C3-C4 -8°; C7-C8-N9-C10 -78°; C8-N9-C10-O11 -3°; N9-C10-C12-C13 18°; C14-C15-C17-O18 117° | 4.57